## Bond strengths, calculated (isolated molecules, 298.15 K, ±2 kJ/mol)

### COC(=O)CNC(=O)NCCc1ccccc1

bond,radicals formed,bond dissociation enthalpy (kJ/mol)
C-H,COC(=O)CNC(=O)NCCc1cc[c]cc1 + [H],472
C-H,COC(=O)CNC(=O)NCCc1[c]cccc1 + [H],472
C-H,COC(=O)CNC(=O)NCCc1c[c]ccc1 + [H],471
C-C,[CH2]CNC(=O)NCC(=O)OC + [c]1ccccc1,439
N-H,COC(=O)C[N]C(=O)NCCc1ccccc1 + [H],438
N-H,COC(=O)CNC(=O)[N]CCc1ccccc1 + [H],434
C-O,C[O] + O=[C]CNC(=O)NCCc1ccccc1,423
C-H,[CH2]OC(=O)CNC(=O)NCCc1ccccc1 + [H],419
C-N,COC(=O)CN[C]=O + [NH]CCc1ccccc1,403
C-N,COC(=O)C[NH] + O=[C]NCCc1ccccc1,397
C-H,COC(=O)CNC(=O)NC[CH]c1ccccc1 + [H],397
C-H,COC(=O)CNC(=O)N[CH]Cc1ccccc1 + [H],394
C-N,COC(=O)CNC([NH])=O + [CH2]Cc1ccccc1,391
C-O,[CH3] + [O]C(=O)CNC(=O)NCCc1ccccc1,369
C-C,CO[C]=O + [CH2]NC(=O)NCCc1ccccc1,366
C-N,[CH2]C(=O)OC + [NH]C(=O)NCCc1ccccc1,365
C-H,COC(=O)[CH]NC(=O)NCCc1ccccc1 + [H],347
C-C,[CH2]NC(=O)NCC(=O)OC + [CH2]c1ccccc1,306

### COP(=O)(CC(F)(F)F)OC

bond,radicals formed,bond dissociation enthalpy (kJ/mol)
C-F,COP(=O)(C[C](F)F)OC + [F],528
O-P,C[O] + CO[P](=O)CC(F)(F)F,462
C-H,COP(=O)([CH]C(F)(F)F)OC + [H],431
C-H,[CH2]OP(=O)(CC(F)(F)F)OC + [H],419
C-C,[CH2]P(=O)(OC)OC + F[C](F)F,409
C-O,[CH3] + COP([O])(=O)CC(F)(F)F,382
C-P,CO[P](=O)OC + [CH2]C(F)(F)F,380